**Conformers, calculated (isolated molecules, atoms numbered as in the SMILES, hydrogens last, from a machine-learned potential, ±0.1 kcal/mol)**

COCOc1ccc(NC(=O)c2[nH]nnc2[N+](=O)[O-])cc1N

conformer	shape	ΔE (kcal/mol)
1	C1-O2-C3-O4 64°; O2-C3-O4-C5 73°; C3-O4-C5-C6 -12°; C7-C8-N9-C10 -180°; C8-N9-C10-O11 0°; hydrogen bond N9-H···O19 1.83 Å	0.00
2	C1-O2-C3-O4 -70°; O2-C3-O4-C5 178°; C3-O4-C5-C6 3°; C7-C8-N9-C10 176°; C8-N9-C10-O11 0°; hydrogen bond N9-H···O19 1.83 Å	2.20
3	C1-O2-C3-O4 -69°; O2-C3-O4-C5 -111°; C3-O4-C5-C6 -125°; C7-C8-N9-C10 -179°; C8-N9-C10-O11 0°; hydrogen bond N9-H···O19 1.83 Å; hydrogen bond N22-H···O2 2.07 Å	2.33
4	C1-O2-C3-O4 71°; O2-C3-O4-C5 -179°; C3-O4-C5-C6 -2°; C7-C8-N9-C10 -1°; C8-N9-C10-O11 0°; hydrogen bond N9-H···O18 1.83 Å	2.79

CC(C)N[C@H](C(=O)O)N(C)C

conformer	shape	ΔE (kcal/mol)
1	C1-C2-N4-C5 161°; C2-N4-C5-C6 -96°; N4-C5-C6-O7 19°; C5-C6-O8-H21 10°; N4-C5-N9-C10 -71°; hydrogen bond O8-H···N9 1.97 Å	0.00
2	C1-C2-N4-C5 67°; C2-N4-C5-C6 -98°; N4-C5-C6-O7 164°; C5-C6-O8-H21 7°; N4-C5-N9-C10 72°; hydrogen bond O8-H···N4 1.92 Å	1.30
3	C1-C2-N4-C5 63°; C2-N4-C5-C6 169°; N4-C5-C6-O7 -37°; C5-C6-O8-H21 176°; N4-C5-N9-C10 -165°	1.72
4	C1-C2-N4-C5 60°; C2-N4-C5-C6 -99°; N4-C5-C6-O7 165°; C5-C6-O8-H21 6°; N4-C5-N9-C10 -162°; hydrogen bond O8-H···N4 1.90 Å	2.84
5	C1-C2-N4-C5 164°; C2-N4-C5-C6 -65°; N4-C5-C6-O7 -46°; C5-C6-O8-H21 -179°; N4-C5-N9-C10 172°	3.64